## Computed bond strengths of COC=CC1CCC1 (gas phase, 298.15 K, ±0.5 kcal/mol)

| bond | radicals formed | bond dissociation enthalpy (kcal/mol) |
| --- | --- | --- |
| C-O | [CH3] + [O]C=CC1CCC1 | 60.1 |
| C-O | C[O] + [CH]=CC1CCC1 | 100.5 |
| C-C | [CH]=COC + [CH]1CCC1 | 102.8 |
| C-H | [CH2]OC=CC1CCC1 + [H] | 98.2 |
| C-H | CO[C]=CC1CCC1 + [H] | 109.7 |
| C-H | COC=[C]C1CCC1 + [H] | 109.7 |
| C-H | COC=C[C]1CCC1 + [H] | 85.5 |
| C-H | COC=CC1[CH]CC1 + [H] | 100.6 |
| C-H | COC=CC1C[CH]C1 + [H] | 100.3 |